Calculated conformers of CC(=O)c1cccc(C(=O)Cc2ccccc2)c1 (gas phase, atoms numbered as in the SMILES, hydrogens last, from a machine-learned potential, ±0.004 eV)

conformer: shape | relative energy (eV)
- 1: C1-C2-C4-C5 177°; C7-C8-C9-O10 -5°; C8-C9-C11-C12 71°; C9-C11-C12-C13 44° | 0.000
- 2: C1-C2-C4-C5 1°; C7-C8-C9-O10 3°; C8-C9-C11-C12 74°; C9-C11-C12-C13 -122° | 0.000
- 3: C1-C2-C4-C5 2°; C7-C8-C9-O10 5°; C8-C9-C11-C12 72°; C9-C11-C12-C13 54° | 0.001
- 4: C1-C2-C4-C5 -178°; C7-C8-C9-O10 177°; C8-C9-C11-C12 76°; C9-C11-C12-C13 47° | 0.011